Acidities of C=CCCC(C=C)CCO (calculated, gas phase, 298.15 K, ±0.02 eV)

| ion formed | atom | deprotonation enthalpy (eV) |
| --- | --- | --- |
| C=CCCC(C=C)CC[O-] | O | 16.108 |